**Bonds broken and formed (computed, gas phase, 298.15 K, bond dissociation enthalpies in kJ/mol, machine-learned potential, ±2 kJ/mol)**

CSc1cc(C)[nH]n1 + hydrogen bromide, Br → CSc1cc(Br)[nH]n1 + methane, C; broken C-C in CSc1cc(C)[nH]n1 465, Br-H in hydrogen bromide, Br 365; formed C-Br in CSc1cc(Br)[nH]n1 359, C-H in methane, C 438; ΔH 830 - 797 = 33 kJ/mol

CC(C)(S)CS + chloromethane, CCl → CCS + CC(C)(S)Cl; broken C-C in CC(C)(S)CS 325, C-Cl in chloromethane, CCl 350; formed C-C in CCS 350, C-Cl in CC(C)(S)Cl 326; ΔH 675 - 676 = -1 kJ/mol

CC(C)(C)CSCBr + chlorine, ClCl → CC(C)(C)CSC(Cl)Br + hydrogen chloride, Cl; broken C-H in CC(C)(C)CSCBr 387, Cl-Cl in chlorine, ClCl 242; formed C-Cl in CC(C)(C)CSC(Cl)Br 300, H-Cl in hydrogen chloride, Cl 431; ΔH 629 - 731 = -102 kJ/mol